Calculated positions (Å), displacements from the relaxed shape (Å), forces (eV/Å, ±0.009) and work on the way back, half of force times distance (eV), a distorted molecule. Atoms in the order of the SMILES, hydrogens last

**FC/C=C/CCCl**

atom x y z dx dy dz Fx Fy Fz work
F1 -1.069 0.883 -2.935 -0.014 -0.018 0.111 2.723 3.846 -5.257 0.345
C2 -1.604 0.181 -2.048 -0.006 0.006 -0.061 -3.026 -1.902 4.576 0.136
C3 -0.990 0.482 -0.759 -0.052 -0.090 -0.045 -0.748 5.255 0.851 0.236
C4 -0.327 -0.316 -0.004 -0.035 -0.023 -0.072 2.046 1.457 4.426 0.212
C5 0.364 0.097 1.387 -0.006 0.023 0.030 0.092 -3.231 -2.129 0.069
C6 1.908 -0.242 1.362 0.050 -0.009 -0.003 -2.673 0.026 2.080 0.070
Cl7 2.129 -1.980 1.233 -0.031 0.014 -0.034 0.266 -0.468 -0.060 0.006
H8 -2.664 0.458 -1.935 0.001 0.065 0.038 -0.058 -0.570 -0.399 0.026
H9 -1.436 -0.838 -2.242 0.010 0.045 -0.049 -0.352 -1.647 -0.410 0.029
H10 -1.066 1.644 -0.409 -0.057 0.026 0.027 0.089 -2.739 -0.968 0.051
H11 -0.239 -1.293 -0.239 -0.016 0.039 -0.004 0.377 -3.154 -0.790 0.063
H12 -0.150 -0.456 2.196 -0.054 0.005 0.009 0.419 0.322 -0.311 0.012
H13 0.269 1.116 1.518 0.022 -0.027 -0.025 -0.337 2.217 0.349 0.038
H14 2.301 0.224 0.520 -0.061 0.008 0.005 1.096 0.728 -1.226 0.034
H15 2.337 0.091 2.324 0.012 -0.014 0.040 0.084 -0.140 -0.734 0.013

Sum of the work: 1.341 eV. Energy above the relaxed shape: 1.313 eV